# Deprotonation enthalpies (computed, isolated molecules, 298.15 K, ±1.9 kJ/mol)

## ON=Cc1nnc[nH]1

ion formed	atom	deprotonation enthalpy (kJ/mol)
ON=Cc1nnc[n-]1	N	1355
[O-]N=Cc1nnc[nH]1	O	1440

## ON=Cc1nnco1

ion formed	atom	deprotonation enthalpy (kJ/mol)
[O-]N=Cc1nnco1	O	1428

## ON=Cc1nncs1

ion formed	atom	deprotonation enthalpy (kJ/mol)
[O-]N=Cc1nncs1	O	1407